Bond dissociation enthalpies of C=CCCC(C=C)OC (computed, gas phase, 298.15 K, ±2 kJ/mol)

bond	radicals formed	bond dissociation enthalpy (kJ/mol)
C-C	vinyl radical, [CH]=C + [CH2]CC(C=C)OC	421.8
C-C	allyl radical, [CH2]C=C + [CH2]C(C=C)OC	320.2
C-C	[CH2]CC=C + C=C[CH]OC	305.3
C-C	C=CCC[CH]OC + vinyl radical, [CH]=C	406.9
C-O	C=C[CH]CCC=C + methoxy radical, C[O]	307.7
C-O	C=CCCC([O])C=C + methyl radical, [CH3]	355.1
C-H	[CH]=CCCC(C=C)OC + hydrogen atom, [H]	466.7
C-H	C=[C]CCC(C=C)OC + hydrogen atom, [H]	449.9
C-H	C=C[CH]CC(C=C)OC + hydrogen atom, [H]	359.2
C-H	C=CC[CH]C(C=C)OC + hydrogen atom, [H]	422.3
C-H	C=CCC[C](C=C)OC + hydrogen atom, [H]	348.0
C-H	C=[C]C(CCC=C)OC + hydrogen atom, [H]	456.0
C-H	[CH]=CC(CCC=C)OC + hydrogen atom, [H]	467.4
C-H	[CH2]OC(C=C)CCC=C + hydrogen atom, [H]	403.8